Isomers of C15H20 (calculated, isolated molecules, 298.15 K, ±0.011 eV):

| isomer | relative enthalpy (eV) |
| --- | --- |
| C=C(/C=C\C(C)(C)C)c1ccc(C)cc1 | 0.265 |
| C=C(/C=C/C(C)(C)C)c1ccc(C)cc1 | 0.000 |